**Enthalpies of homolysis, calculated (gas phase, 298.15 K, some bonds left out, from a machine-learned potential, ±2 kJ/mol)**

O=[N+]([O-])c1cccc(C(F)(F)F)c1:

bond	radicals formed	enthalpy of homolysis (kJ/mol)
C-N	O=[N+][O-] + FC(F)(F)c1c[c]ccc1	301.8
C-C	O=[N+]([O-])c1c[c]ccc1 + F[C](F)F	457.3
C-H	O=[N+]([O-])c1c[c]cc(C(F)(F)F)c1 + [H] (hydrogen atom)	477.5
C-H	O=[N+]([O-])c1cc[c]c(C(F)(F)F)c1 + [H] (hydrogen atom)	480.7
C-H	O=[N+]([O-])c1[c]ccc(C(F)(F)F)c1 + [H] (hydrogen atom)	485.5
C-H	O=[N+]([O-])c1[c]c(C(F)(F)F)ccc1 + [H] (hydrogen atom)	490.4
C-F	O=[N+]([O-])c1cccc([C](F)F)c1 + [F] (fluorine atom)	495.8

NCc1cscc1Cl:

bond	radicals formed	enthalpy of homolysis (kJ/mol)
C-N	[NH2] (amino radical) + [CH2]c1cscc1Cl	310.5
C-H	N[CH]c1cscc1Cl + [H] (hydrogen atom)	350.5
C-Cl	NCc1[c]csc1 + [Cl] (chlorine atom)	413.4
C-C	[CH2]N + Clc1[c]csc1	422.0
N-H	[NH]Cc1cscc1Cl + [H] (hydrogen atom)	422.9
C-H	NCc1[c]scc1Cl + [H] (hydrogen atom)	492.5
C-H	NCc1cs[c]c1Cl + [H] (hydrogen atom)	499.3

Cc1ccc(C=CN(C)CC(F)(F)F)cc1:

bond	radicals formed	enthalpy of homolysis (kJ/mol)
C-N	Cc1ccc(C=C[N]CC(F)(F)F)cc1 + [CH3] (methyl radical)	263.3
C-N	C[N]C=Cc1ccc(C)cc1 + [CH2]C(F)(F)F	271.5
C-H	[CH2]c1ccc(C=CN(C)CC(F)(F)F)cc1 + [H] (hydrogen atom)	366.6
C-C	[CH2]N(C)C=Cc1ccc(C)cc1 + F[C](F)F	372.5
C-H	Cc1ccc(C=CN(C)[CH]C(F)(F)F)cc1 + [H] (hydrogen atom)	381.4
C-H	[CH2]N(C=Cc1ccc(C)cc1)CC(F)(F)F + [H] (hydrogen atom)	385.2
C-N	[CH]=Cc1ccc(C)cc1 + C[N]CC(F)(F)F	401.5
C-C	[CH3] (methyl radical) + CN(C=Cc1cc[c]cc1)CC(F)(F)F	432.7
C-H	Cc1ccc([C]=CN(C)CC(F)(F)F)cc1 + [H] (hydrogen atom)	440.9
C-H	Cc1ccc(C=[C]N(C)CC(F)(F)F)cc1 + [H] (hydrogen atom)	444.1
C-H	Cc1c[c]c(C=CN(C)CC(F)(F)F)cc1 + [H] (hydrogen atom)	465.9
C-H	Cc1[c]cc(C=CN(C)CC(F)(F)F)cc1 + [H] (hydrogen atom)	469.3
C-C	Cc1cc[c]cc1 + [CH]=CN(C)CC(F)(F)F	494.2
C-F	Cc1ccc(C=CN(C)C[C](F)F)cc1 + [F] (fluorine atom)	530.4

Clc1ccc(C2CCCO2)cc1:

bond	radicals formed	enthalpy of homolysis (kJ/mol)
C-H	Clc1ccc([C]2CCCO2)cc1 + [H] (hydrogen atom)	335.1
C-H	Clc1ccc(C2CC[CH]O2)cc1 + [H] (hydrogen atom)	391.9
C-Cl	[Cl] (chlorine atom) + [c]1ccc(C2CCCO2)cc1	407.0
C-H	Clc1ccc(C2C[CH]CO2)cc1 + [H] (hydrogen atom)	410.4
C-H	Clc1ccc(C2[CH]CCO2)cc1 + [H] (hydrogen atom)	412.5
C-C	Clc1cc[c]cc1 + [CH]1CCCO1	413.6
C-H	Clc1c[c]c(C2CCCO2)cc1 + [H] (hydrogen atom)	470.0
C-H	Clc1[c]cc(C2CCCO2)cc1 + [H] (hydrogen atom)	477.5

C#Cc1cccc(F)n1:

bond	radicals formed	enthalpy of homolysis (kJ/mol)
C-H	C#Cc1c[c]cc(F)n1 + [H] (hydrogen atom)	473.8
C-H	C#Cc1cc[c]c(F)n1 + [H] (hydrogen atom)	483.0
C-H	C#Cc1[c]ccc(F)n1 + [H] (hydrogen atom)	483.0
C-F	C#Cc1ccc[c]n1 + [F] (fluorine atom)	527.2
C-C	[C]#C + Fc1ccc[c]n1	560.9

N#CCOc1cccc(C=O)c1:

bond	radicals formed	enthalpy of homolysis (kJ/mol)
C-O	[CH2]C#N + [O]c1cccc(C=O)c1	233.5
C-H	N#C[CH]Oc1cccc(C=O)c1 + [H] (hydrogen atom)	373.0
C-H	N#CCOc1cccc([C]=O)c1 + [H] (hydrogen atom)	382.6
C-C	N#CCOc1c[c]ccc1 + [CH]=O (formyl radical)	415.0
C-O	N#CC[O] + O=Cc1c[c]ccc1	429.4
C-C	[C]#N + [CH2]Oc1cccc(C=O)c1	472.8
C-H	N#CCOc1c[c]cc(C=O)c1 + [H] (hydrogen atom)	474.2
C-H	N#CCOc1[c]ccc(C=O)c1 + [H] (hydrogen atom)	474.3
C-H	N#CCOc1[c]c(C=O)ccc1 + [H] (hydrogen atom)	477.0
C-H	N#CCOc1cc[c]c(C=O)c1 + [H] (hydrogen atom)	479.2